Calculated proton affinities (gas phase, 298.15 K, ±1.9 kJ/mol):

**C=CC1CC=CC(=O)C1**

ion formed: atom; proton affinity (kJ/mol)
C=CC1CC=CC(=[OH+])C1: O; 863.6

**Oc1ccc(S)cc1**

Oc1ccc([SH2+])cc1: S; 803.0
[OH2+]c1ccc(S)cc1: O; 742.8

**CN(C)C=N**

CN(C)C=[NH2+]: N; 989.7